Calculated geometry (isolated molecules, Å, at the energy minimum)

46
C16H27ClOSi
H -1.59 -4.22 0.93
H 1.64 -0.36 1.62
H -0.13 1.69 -3.61
H 2.46 -0.25 -0.66
C 0.38 -0.13 -1.49
H -1.61 2.08 -2.75
C 0.89 -0.20 0.85
C -0.57 -1.14 -0.83
C -0.30 -2.46 3.42
C 1.50 0.23 -0.49
C 0.11 -1.50 0.51
H -1.70 0.33 2.67
H -2.76 -3.06 0.30
H -0.74 -2.02 -1.45
H -0.70 4.20 -3.28
O -0.15 4.15 -1.33
H 2.03 -4.25 -0.55
C -0.02 1.37 -1.48
H -0.74 1.49 -0.67
H -3.06 -0.76 2.87
Cl 0.99 -0.68 -3.08
H 0.70 -3.43 -1.53
H 1.75 -2.73 1.26
H 1.89 4.46 -1.30
H 0.70 2.68 0.87
H 2.07 1.89 -1.74
H -2.72 -0.07 1.29
H 2.41 2.95 0.53
C 1.10 -2.62 0.40
H 0.35 -1.67 3.78
C 1.27 -3.48 -0.61
H -2.94 -3.68 1.94
C 1.37 1.71 -0.91
C 1.42 2.86 0.07
H -1.54 -0.67 -0.66
C 1.08 4.18 -0.62
H 0.96 3.67 -2.99
C -0.07 3.59 -2.63
H -1.03 -2.67 4.20
C -0.52 2.13 -2.70
H 0.30 -3.36 3.27
H 0.20 0.57 1.22
H 0.98 4.97 0.12
C -2.26 -0.47 2.19
C -2.21 -3.36 1.19
Si -1.17 -1.95 1.84
SMILES: C=C[C@@]1([Si](C)(C)C)C[C@@H]2[C@@H]3CCOCC[C@H]3[C@]2(Cl)C1

46
C16H27ClOSi
H -2.98 -0.54 3.02
H 2.80 -1.06 -4.33
H -2.93 0.62 0.95
H 1.55 1.00 -0.02
Si 0.98 -1.39 -2.70
H -1.51 3.68 3.01
C 2.65 -0.79 -3.29
C -0.90 -0.22 0.67
C -0.76 2.96 3.35
C -2.18 0.20 2.94
C -0.68 -1.33 -0.33
H -0.00 3.50 3.91
O -1.34 2.07 4.28
C -1.13 1.85 1.11
H 3.31 -0.02 0.01
H -1.45 -1.35 -1.10
H -0.59 -2.33 0.10
H 2.73 0.30 -3.22
H -0.07 -0.30 1.37
H 1.74 -3.70 -2.18
H -3.17 2.09 3.33
H -2.99 1.04 4.74
C -1.98 0.56 1.48
C 1.81 -1.52 -0.10
Cl -1.78 1.30 -1.45
C -0.34 -0.72 -3.84
H -1.28 -0.28 3.34
H 1.60 -2.55 0.17
H 0.94 1.27 -1.65
C 3.00 -1.02 0.25
C -2.49 1.39 3.83
H 3.71 -1.63 0.80
C 0.93 -3.26 -2.75
H -0.02 -3.64 -2.36
H -1.34 -1.00 -3.53
H 0.56 3.01 1.68
C 0.72 -0.85 -0.89
H -0.31 0.37 -3.89
H -1.73 2.71 0.81
H -0.17 -1.11 -4.84
C 0.77 0.73 -0.72
H 0.51 1.46 2.49
C -0.11 2.29 2.14
H 3.46 -1.22 -2.70
H 1.02 -3.62 -3.78
C -0.59 1.03 -0.10
SMILES: C=C[C@@]1([Si](C)(C)C)C[C@@H]2[C@H]3CCOCC[C@H]3[C@@]2(Cl)C1

46
C14H27NO2SSi
H -4.23 -1.23 0.20
C 1.47 3.38 1.86
C -2.42 -2.08 -1.95
O 0.18 -1.96 2.77
H 2.52 -1.51 2.60
H -0.79 -1.93 2.75
C 1.37 -0.66 -1.70
C -3.53 -0.44 -0.03
C -0.05 0.08 1.43
H 2.49 3.15 2.15
H 3.97 1.00 -0.71
H -4.26 -3.07 -2.53
H 3.33 2.64 -0.55
C 2.12 -1.00 1.73
C -2.34 -0.59 0.91
N -1.23 0.08 0.58
H -2.98 -4.16 -1.97
H -0.37 0.38 2.43
C 1.05 1.05 0.98
H 0.41 -1.92 0.72
Si 1.48 1.03 -0.90
H 2.07 0.84 2.85
H 3.44 1.88 -2.14
H -1.61 -2.20 -1.23
C 3.22 1.70 -1.09
H -3.88 -3.21 -0.81
O -2.44 -1.28 1.92
C -3.45 -3.19 -1.81
C 2.23 0.52 1.82
H -4.02 0.51 0.17
H 1.12 4.38 2.05
H 0.33 3.17 -1.46
H 3.20 0.90 1.51
C 0.62 -1.30 1.60
H 2.04 -1.39 -1.25
C 0.32 2.16 -1.85
H 2.66 -1.37 0.86
H -0.72 1.81 -1.87
H 0.35 -1.06 -1.65
H -1.22 0.53 -0.32
C 0.68 2.47 1.29
H -1.98 -2.09 -2.95
S -3.11 -0.41 -1.78
H 0.65 2.20 -2.89
H 1.64 -0.57 -2.75
H -0.33 2.76 1.01
SMILES: C=C[C@@]1([Si](C)(C)C)CC[C@@H](O)[C@@H]1NC(=O)CSCC

46
C14H27NO2SSi
C 0.34 -0.79 -3.23
C -1.09 -1.38 1.24
H -0.03 0.82 3.56
N -0.17 -0.51 -0.87
S -1.42 -0.96 -3.56
H 4.21 1.00 1.23
H -3.49 -2.90 -4.16
H 2.01 1.57 -1.37
H -1.12 -0.46 -1.19
H 1.86 2.64 3.38
H -3.72 -2.42 -2.47
H -1.30 2.09 2.17
C 3.27 0.46 1.36
H -1.30 -2.79 -2.02
C 1.90 3.02 2.36
H 2.83 3.58 2.26
C 1.93 2.36 -0.62
C 0.78 -0.81 -1.77
H 2.82 2.99 -0.69
H -1.96 -0.49 2.98
C -1.52 2.13 0.11
H 3.24 -0.34 0.62
C 0.06 -0.61 0.55
C -1.65 -2.68 -3.05
C -0.95 1.67 1.23
H 1.06 2.98 -0.84
C -1.01 -0.95 2.71
H -2.31 2.86 0.16
C -3.13 -3.04 -3.15
H -1.21 1.80 -0.88
H 3.28 0.02 2.35
C 0.13 0.08 2.79
Si 1.84 1.63 1.10
O -2.35 -1.11 0.63
O 1.95 -1.05 -1.49
H 1.07 -0.43 3.01
H -0.86 -1.79 3.38
H 1.08 3.72 2.22
H 0.64 0.17 -3.65
H -3.27 -4.08 -2.87
H -1.05 -3.31 -3.69
H -0.95 -2.46 1.11
H 0.91 -1.57 -3.75
H 0.98 -1.17 0.69
C 0.20 0.70 1.38
H -2.53 -0.17 0.77
SMILES: C=C[C@@]1([Si](C)(C)C)CC[C@@H](O)[C@H]1NC(=O)CSCC

46
C14H27NO2SSi
H -3.91 0.49 3.16
H 2.26 -2.43 -3.18
H 0.04 1.33 1.66
H 0.60 2.90 -0.23
H 1.50 2.32 1.69
C -2.38 -0.79 2.35
H 1.36 0.95 2.79
C -0.20 0.27 -1.51
C 0.46 2.62 -1.27
H -4.30 -1.24 3.23
C 2.10 -0.67 -2.05
H -0.33 0.02 -2.57
H -1.37 1.94 -2.22
H -2.42 1.53 -0.40
C -2.23 -0.91 -0.86
C 1.32 0.34 -1.25
Si 1.94 0.14 0.56
S -2.12 -2.39 1.54
H 4.33 -0.25 -0.04
C -0.77 1.72 -1.34
C 1.13 1.30 1.78
H -0.41 -1.33 -0.09
H 2.59 2.15 -1.46
H 0.70 -1.84 1.50
H 0.57 -2.05 -2.55
O -2.93 -0.21 -1.58
H 1.98 -2.34 0.39
H -2.74 -2.97 -0.64
H 3.16 -0.46 -2.15
O -1.56 1.90 -0.19
H -3.91 -1.84 0.01
C -2.85 -2.05 -0.07
C 1.71 -1.62 1.16
H 2.38 -1.77 2.01
H 0.33 3.54 -1.84
C 1.61 -1.77 -2.62
N -0.90 -0.74 -0.74
C -3.83 -0.46 2.63
H -1.90 -0.01 1.74
C 1.62 1.77 -1.77
H 4.15 0.43 1.58
H 1.62 1.75 -2.87
H -4.40 -0.36 1.70
H -1.81 -0.86 3.28
C 3.78 0.48 0.55
H 4.03 1.48 0.17
SMILES: C=C[C@@]1([Si](C)(C)C)CC[C@H](O)[C@@H]1NC(=O)CSCC